Reaction energies, calculated (isolated molecules, 298.15 K, ±0.4 to 1 kcal/mol)

| reaction | type | ΔH (kcal/mol) | Gibbs energy of reaction (kcal/mol) | log10 K |
| --- | --- | --- | --- | --- |
| NCc1ccc(Cl)cn1 + chlorine, ClCl = NC(Cl)c1ccc(Cl)cn1 + hydrogen chloride, Cl | chlorination of a saturated carbon | -34.5 | -33.6 | 24.7 |
| CN(Cc1ccc(F)cc1)C(=O)Cc1ccco1 + water, O = CNCc1ccc(F)cc1 + 2-carboxymethylfuran, O=C(O)Cc1ccco1 | hydrolysis of the C(=O)-N bond | 8.0 | 5.0 | -3.7 |
| N#CCC1COOO1 + water, O = NC(=O)CC1COOO1 | addition of water to the C≡N bond | -19.6 | -7.6 | 5.6 |
| CC(C)c1ccncc1C#N + chlorine, ClCl = CC(CCl)c1ccncc1C#N + hydrogen chloride, Cl | chlorination of a saturated carbon | -28.3 | -27.4 | 20.1 |
| C=CCC1NC1c1ccc(C)cc1 + hydrogen bromide, Br = Cc1ccc(C2NC2CCCBr)cc1 | addition of hydrogen bromide to the C=C bond | -17.0 | -6.3 | 4.6 |
| C=CC(SC#N)c1ccco1 + hydrogen bromide, Br = N#CSC(CCBr)c1ccco1 | addition of hydrogen bromide to the C=C bond | -18.9 | -7.6 | 5.6 |
| C=C(C)C=C=O + water, O = CC(C=C=O)CO | addition of water to the C=C bond | -3.9 | 7.1 | -5.2 |
| CC(=O)NCC(N)CCO + water, O = acetic acid, CC(=O)O + NCC(N)CCO | hydrolysis of the C(=O)-N bond | 6.3 | 4.5 | -3.3 |
| COC(=O)C1CC(NC(C)=O)CCC1=O + hydrogen cyanide, C#N = COC(=O)C1CC(NC(C)=O)CCC1(O)C#N | addition of hydrogen cyanide to the carbonyl group | -15.8 | -3.6 | 2.7 |
| CCC=CCN + hydrogen, [H][H] = CCCCCN | hydrogenation of the C=C bond | -28.1 | -19.4 | 14.2 |
| CC(=O)OC(O)CCCl = CC(=O)OC=CCCl + water, O | loss of water | 20.1 | 8.0 | -5.9 |
| C#CC=COC(C=C)C(F)F + hydrogen chloride, Cl = C#CC=COC(C(F)F)C(C)Cl | addition of hydrogen chloride to the C=C bond | -16.1 | -5.9 | 4.3 |